Relaxed molecules, calculated positions (Å). Atoms in no particular order

atom x y z
N1 -2.474 3.406 -0.830
C2 -1.800 4.685 -0.911
H3 -2.008 -0.930 0.515
C4 1.779 -1.545 -0.495
H5 4.791 -4.158 0.384
H6 -1.295 4.960 0.023
H7 1.531 1.238 -0.501
C8 -3.822 3.449 -0.302
C9 -0.128 -0.015 0.030
H10 4.468 -5.855 0.795
C11 2.557 -2.674 -0.245
H12 0.917 -3.842 2.468
H13 3.750 -5.147 -0.668
H14 -3.354 1.034 0.078
H15 3.389 -2.895 -0.895
C16 0.685 -1.216 0.303
H17 0.204 3.209 -0.970
H18 -3.852 3.379 0.792
C19 2.239 -3.502 0.825
C20 0.384 -2.068 1.375
C21 -1.514 -0.022 0.195
H22 -2.534 5.451 -1.149
C23 -2.286 1.101 -0.064
H24 -4.421 2.638 -0.712
C25 0.454 1.179 -0.397
C26 -1.700 2.294 -0.515
H27 -1.062 4.680 -1.712
C28 -0.304 2.310 -0.659
O29 2.927 -4.627 1.164
H30 -4.286 4.384 -0.603
H31 -0.446 -1.829 2.026
C32 4.046 -4.954 0.365
H33 2.021 -0.922 -1.346
C34 1.145 -3.193 1.635

Bonds of each atom but hydrogen, with their lengths:
N1: C2 1.448, C8 1.448, C26 1.391
C2: N1 1.448, H6 1.097, H22 1.087, H27 1.089
C4: C11 1.394, C16 1.394, H33 1.082
C8: N1 1.448, H18 1.097, H24 1.088, H30 1.086
C9: C16 1.476, C21 1.396, C25 1.395
C11: C4 1.394, H15 1.079, C19 1.390
C16: C4 1.394, C9 1.476, C20 1.402
C19: C11 1.390, O29 1.362, C34 1.396
C20: C16 1.402, H31 1.082, C34 1.383
C21: H3 1.082, C9 1.396, C23 1.387
C23: H14 1.079, C21 1.387, C26 1.404
C25: H7 1.084, C9 1.395, C28 1.386
C26: N1 1.391, C23 1.404, C28 1.403
C28: H17 1.078, C25 1.386, C26 1.403
O29: C19 1.362, C32 1.413
C32: H5 1.090, H10 1.084, H13 1.092, O29 1.413
C34: H12 1.080, C19 1.396, C20 1.383

Aromatic bonds: C4:C11, C4:C16, C9:C21, C9:C25, C11:C19, C16:C20, C19:C34, C20:C34, C21:C23, C23:C26, C25:C28, C26:C28

SMILES: COc1ccc(-c2ccc(N(C)C)cc2)cc1

Atoms in the order of the SMILES: C32, O29, C19, C11, C4, C16, C9, C25, C28, C26, N1, C2, C8, C23, C21, C20, C34

atom x y z
C1 -1.810 -2.486 0.306
C2 -1.124 -1.495 1.010
H3 -0.086 3.096 -2.495
C4 0.679 -3.069 1.404
S5 -1.916 0.770 -0.406
H6 -1.106 0.469 1.856
C7 2.007 1.695 -1.440
H8 1.907 1.538 -2.515
C9 -0.026 -4.034 0.705
Cl10 0.654 -5.616 0.513
H11 -0.949 3.418 -0.986
H12 -2.769 -2.254 -0.138
H13 0.665 -1.044 2.101
H14 -0.366 0.643 -2.163
H15 -2.719 -0.174 1.565
H16 -0.125 2.399 1.181
H17 1.645 -3.304 1.825
C18 -1.272 -3.755 0.153
H19 0.246 -0.172 -0.734
C20 0.031 3.215 -1.416
C21 0.828 2.173 0.702
C22 -0.237 0.743 -1.084
H23 2.475 0.807 -1.010
C24 0.648 1.964 -0.797
H25 1.257 1.285 1.172
H26 1.504 3.009 0.887
H27 0.670 4.081 -1.240
C28 -1.706 -0.121 1.166
H29 -1.804 -4.524 -0.386
H30 2.678 2.541 -1.284
C31 0.121 -1.801 1.552

Bonds of each atom but hydrogen, with their lengths:
C1: C2 1.396, H12 1.082, C18 1.387
C2: C1 1.396, C28 1.500, C31 1.392
C4: C9 1.385, H17 1.080, C31 1.393
S5: C22 1.811, C28 1.819
C7: H8 1.091, H23 1.092, C24 1.527, H30 1.091
C9: C4 1.385, Cl10 1.733, C18 1.391
Cl10: C9 1.733
C18: C1 1.387, C9 1.391, H29 1.079
C20: H3 1.092, H11 1.089, C24 1.526, H27 1.091
C21: H16 1.090, C24 1.524, H25 1.092, H26 1.091
C22: S5 1.811, H14 1.091, H19 1.092, C24 1.535
C24: C7 1.527, C20 1.526, C21 1.524, C22 1.535
C28: C2 1.500, S5 1.819, H6 1.088, H15 1.090
C31: C2 1.392, C4 1.393, H13 1.082

Aromatic bonds: C1:C2, C1:C18, C2:C31, C4:C9, C4:C31, C9:C18

SMILES: CC(C)(C)CSCc1ccc(Cl)cc1

Atoms in the order of the SMILES: C20, C24, C21, C7, C22, S5, C28, C2, C1, C18, C9, Cl10, C4, C31